Bond strengths (computed, gas phase, 298.15 K, some bonds left out, ±1.9 kJ/mol)

COC(=O)C(O)C(C)C:

bond: radicals formed | bond dissociation enthalpy (kJ/mol)
C-O: methyl radical, [CH3] + CC(C)C(O)C([O])=O | 377.1
C-O: methoxy radical, C[O] + CC(C)C(O)[C]=O | 426.3
C-C: CO[C]=O + CC(C)[CH]O | 382.2
C-O: COC(=O)[CH]C(C)C + hydroxyl radical, [OH] | 379.8
C-C: COC(=O)[CH]O + isopropyl radical, C[CH]C | 313.1
C-C: C[CH]C(O)C(=O)OC + methyl radical, [CH3] | 375.6
C-H: [CH2]OC(=O)C(O)C(C)C + hydrogen atom, [H] | 418.0
C-H: COC(=O)[C](O)C(C)C + hydrogen atom, [H] | 349.8
O-H: COC(=O)C([O])C(C)C + hydrogen atom, [H] | 461.8
C-H: COC(=O)C(O)[C](C)C + hydrogen atom, [H] | 408.8
C-H: [CH2]C(C)C(O)C(=O)OC + hydrogen atom, [H] | 428.7

COC(=O)C(O)F:

C-O: methoxy radical, C[O] + O=[C]C(O)F | 428.6
C-C: CO[C]=O + O[CH]F | 379.4
C-O: COC(=O)[CH]F + hydroxyl radical, [OH] | 409.2
C-F: COC(=O)[CH]O + fluorine atom, [F] | 428.7
C-H: [CH2]OC(=O)C(O)F + hydrogen atom, [H] | 420.1
C-H: COC(=O)[C](O)F + hydrogen atom, [H] | 382.8
O-H: COC(=O)C([O])F + hydrogen atom, [H] | 455.3